Dissociation curves, computed (gas phase, molecules kept rigid in the shapes that they have in contact, zero with the same shapes far apart, from a machine-learned potential, ±0.4 kJ/mol)

SC1=NNCC1 and formaldehyde, C=O, N···C

distance (Å)	energy (kJ/mol)
2.36	-12.0
2.56	-21.4
2.76	-23.6
2.96	-22.4
3.16	-19.9
3.46	-15.6
3.76	-11.9
4.26	-7.6
4.76	-5.0
5.76	-2.4
6.76	-1.4
8.76	-0.6

O=C=CC1CC1 and fluoroform, FC(F)F, O···C

distance (Å)	energy (kJ/mol)
2.70	-5.2
2.90	-11.6
3.10	-13.0
3.30	-12.2
3.50	-10.7
3.80	-8.3
4.10	-6.3
4.60	-4.0
5.10	-2.6
6.10	-1.2
7.10	-0.7
9.10	-0.3

ClCC(Cl)Cl and bromomethane, CBr, H···Br

distance (Å)	energy (kJ/mol)
2.38	-7.3
2.58	-14.7
2.78	-16.4
2.98	-15.3
3.18	-13.4
3.48	-10.2
3.78	-7.5
4.28	-4.5
4.78	-2.8
5.78	-1.3
6.78	-0.6
8.78	-0.2